Enthalpies of isomers of C9H17BO2, calculated (gas phase, 298.15 K, from a machine-learned potential, ±0.01 eV)

isomer: enthalpy above the lowest of these (eV)
OB(O)[C@@]12CCCC[C@@H]1CCC2: 0.000
OB(O)[C@@]12CCCC[C@H]1CCC2: 0.133